## Reaction enthalpies from bond strengths (calculated, isolated molecules, 298.15 K, bond dissociation enthalpies in kcal/mol, machine-learned potential, ±0.6 kcal/mol)

CS(=O)(=O)C(=O)CCC(=O)CC#N + hydrogen peroxide (OO) -> CS(=O)(=O)C(=O)CO + N#CCC(=O)CO: ΔH -45.3 kcal/mol
  broken: C-C in CS(=O)(=O)C(=O)CCC(=O)CC#N 79.7, O-O in hydrogen peroxide (OO) 50.1
  formed: C-O in CS(=O)(=O)C(=O)CO 86.8, C-O in N#CCC(=O)CO 88.3

FC(F)(F)c1nc(C2CC2)cs1 + chlorine (ClCl) -> FC(F)(F)c1nc(C2(Cl)CC2)cs1 + hydrogen chloride (Cl): ΔH -31.1 kcal/mol
  broken: C-H in FC(F)(F)c1nc(C2CC2)cs1 98.6, Cl-Cl in chlorine (ClCl) 57.8
  formed: C-Cl in FC(F)(F)c1nc(C2(Cl)CC2)cs1 84.5, H-Cl in hydrogen chloride (Cl) 103.0

CCOC(=O)C(O)C(C)(C)C + water (O) -> CCOO + CC(C)(C)C(O)C=O: ΔH 84.4 kcal/mol
  broken: O-C in CCOC(=O)C(O)C(C)(C)C 100.5, O-H in water (O) 118.6
  formed: O-O in CCOO 44.1, C-H in CC(C)(C)C(O)C=O 90.6